## Conformers, calculated (gas phase, atoms numbered as in the SMILES, hydrogens last, from a machine-learned potential, ±0.1 kcal/mol)

### COC(=O)[C@@H]1CCSCN[C@@H]([C@H](O)c2cc(/C=N/O)nnn2)C1

conformer: shape | energy above the lowest (kcal/mol)
1: C1-O2-C3-O4 0°; O2-C3-C5-C6 -41°; N10-C11-C12-O13 57°; C11-C12-O13-H37 -35°; C11-C12-C14-C15 123°; hydrogen bond O13-H···N10 2.18 Å | 0.00
2: C1-O2-C3-O4 0°; O2-C3-C5-C6 -53°; N10-C11-C12-O13 61°; C11-C12-O13-H37 80°; C11-C12-C14-C15 114° | 2.12
3: C1-O2-C3-O4 0°; O2-C3-C5-C6 63°; N10-C11-C12-O13 48°; C11-C12-O13-H37 -47°; C11-C12-C14-C15 125°; hydrogen bond O13-H···N10 2.18 Å | 2.44
4: C1-O2-C3-O4 1°; O2-C3-C5-C6 -162°; N10-C11-C12-O13 -169°; C11-C12-O13-H37 56°; C11-C12-C14-C15 113°; hydrogen bond N10-H···N22 2.21 Å | 2.77

### COC(=O)[C@@H]1CCSCN[C@@H]([C@H](O)c2cc(/C=N\O)nnn2)C1

1: C1-O2-C3-O4 8°; O2-C3-C5-C6 -151°; N10-C11-C12-O13 -45°; C11-C12-O13-H37 31°; C11-C12-C14-C15 91°; hydrogen bond O13-H···N10 2.01 Å | 0.00
2: C1-O2-C3-O4 -5°; O2-C3-C5-C6 86°; N10-C11-C12-O13 -55°; C11-C12-O13-H37 37°; C11-C12-C14-C15 99°; hydrogen bond O13-H···N10 2.10 Å; hydrogen bond O19-H···N20 1.76 Å | 0.61
3: C1-O2-C3-O4 0°; O2-C3-C5-C6 -44°; N10-C11-C12-O13 55°; C11-C12-O13-H37 -46°; C11-C12-C14-C15 132°; hydrogen bond O13-H···N10 2.22 Å | 1.02
4: C1-O2-C3-O4 0°; O2-C3-C5-C6 57°; N10-C11-C12-O13 53°; C11-C12-O13-H37 -28°; C11-C12-C14-C15 116°; hydrogen bond O13-H···N10 2.15 Å | 2.29
5: C1-O2-C3-O4 -1°; O2-C3-C5-C6 -31°; N10-C11-C12-O13 51°; C11-C12-O13-H37 -37°; C11-C12-C14-C15 -114°; hydrogen bond N10-H···N22 2.14 Å; hydrogen bond O13-H···N10 2.19 Å | 3.20

### COC(=O)[C@@H]1CCc2ccc(/C=C/c3cnns3)cc21

1: C1-O2-C3-O4 2°; O2-C3-C5-C6 -165°; C10-C11-C12-C13 4°; C12-C13-C14-C15 -180° | 0.00
2: C1-O2-C3-O4 1°; O2-C3-C5-C6 -165°; C10-C11-C12-C13 -174°; C12-C13-C14-C15 180° | 0.29
3: C1-O2-C3-O4 0°; O2-C3-C5-C6 -60°; C10-C11-C12-C13 -163°; C12-C13-C14-C15 -174° | 0.90
4: C1-O2-C3-O4 2°; O2-C3-C5-C6 -169°; C10-C11-C12-C13 169°; C12-C13-C14-C15 -20° | 0.99
5: C1-O2-C3-O4 0°; O2-C3-C5-C6 -61°; C10-C11-C12-C13 1°; C12-C13-C14-C15 180° | 1.19

### COC(=O)[C@@H]1CCc2ccc(/C=C\c3cnns3)cc21

1: C1-O2-C3-O4 1°; O2-C3-C5-C6 -170°; C10-C11-C12-C13 -148°; C12-C13-C14-C15 44° | 0.00
2: C1-O2-C3-O4 -2°; O2-C3-C5-C6 46°; C10-C11-C12-C13 -117°; C12-C13-C14-C15 -174° | 0.14
3: C1-O2-C3-O4 2°; O2-C3-C5-C6 -166°; C10-C11-C12-C13 112°; C12-C13-C14-C15 179° | 0.29
4: C1-O2-C3-O4 1°; O2-C3-C5-C6 65°; C10-C11-C12-C13 -134°; C12-C13-C14-C15 37° | 0.69
5: C1-O2-C3-O4 2°; O2-C3-C5-C6 -165°; C10-C11-C12-C13 141°; C12-C13-C14-C15 -39° | 1.23

### COC(=O)[C@@H]1CCc2cn[nH]c2C1

1: C1-O2-C3-O4 -1°; O2-C3-C5-C6 -68° | 0.00
2: C1-O2-C3-O4 0°; O2-C3-C5-C6 -45° | 0.40
3: C1-O2-C3-O4 0°; O2-C3-C5-C6 -51° | 0.41
4: C1-O2-C3-O4 1°; O2-C3-C5-C6 -171° | 0.51
5: C1-O2-C3-O4 1°; O2-C3-C5-C6 159° | 0.65

### COC(=O)[C@@H]1CCc2cnncc2CCN1[Si](C)(C)C

1: C1-O2-C3-O4 0°; O2-C3-C5-C6 -60°; C15-N16-Si17-C18 69° | 0.00
2: C1-O2-C3-O4 2°; O2-C3-C5-C6 -150°; C15-N16-Si17-C18 -148° | 0.98
3: C1-O2-C3-O4 0°; O2-C3-C5-C6 42°; C15-N16-Si17-C18 -30° | 2.96